A relaxed molecule: calculated positions (Å); atoms in the order of the SMILES, hydrogens last

COCCOC(=O)/C=C\C#N

atom	x (Å)	y (Å)	z (Å)
C1	2.286	0.536	1.144
O2	1.054	-0.155	1.143
C3	1.106	-1.308	0.340
C4	-0.300	-1.823	0.190
O5	-1.047	-0.833	-0.534
C6	-1.957	-0.134	0.149
O7	-2.415	-0.426	1.223
C8	-2.370	1.092	-0.579
C9	-1.595	1.801	-1.410
C10	-0.249	1.475	-1.770
N11	0.849	1.299	-2.095
H12	3.087	-0.092	1.543
H13	2.549	0.858	0.133
H14	2.164	1.407	1.781
H15	1.519	-1.066	-0.645
H16	1.731	-2.081	0.802
H17	-0.770	-1.994	1.154
H18	-0.318	-2.733	-0.406
H19	-3.353	1.460	-0.327
H20	-1.971	2.720	-1.837